**Conformers (computed, gas phase, atoms numbered as in the SMILES, hydrogens last, from a machine-learned potential, ±0.4 kJ/mol)**

CS(=O)(=O)C1(O)CCCC1

conformer: shape, ΔE (kJ/mol)
1: C1-S2-C5-O6 63°; S2-C5-O6-H14 58°, 0.0
2: C1-S2-C5-O6 -63°; S2-C5-O6-H14 -57°, 2.0

COS(=O)(=O)OCOC(C)=O

1: C1-O2-S3-O4 -42°; O2-S3-O6-C7 71°; S3-O6-C7-O8 -170°; O6-C7-O8-C9 79°; C7-O8-C9-C10 -178°, 0.0
2: C1-O2-S3-O4 173°; O2-S3-O6-C7 -157°; S3-O6-C7-O8 -63°; O6-C7-O8-C9 -74°; C7-O8-C9-C10 173°, 6.3
3: C1-O2-S3-O4 44°; O2-S3-O6-C7 -73°; S3-O6-C7-O8 88°; O6-C7-O8-C9 179°; C7-O8-C9-C10 180°, 7.8
4: C1-O2-S3-O4 -175°; O2-S3-O6-C7 73°; S3-O6-C7-O8 -159°; O6-C7-O8-C9 -84°; C7-O8-C9-C10 177°, 9.8
5: C1-O2-S3-O4 -39°; O2-S3-O6-C7 77°; S3-O6-C7-O8 91°; O6-C7-O8-C9 -169°; C7-O8-C9-C10 176°, 11.5

CC[C@]1(S(C)(=O)=O)C[C@H](Cl)[C@](N)(C(=O)O)CC[C@@H]2CCC[C@H]21

1: C1-C2-C3-S4 64°; C2-C3-S4-C5 -87°; C9-C11-N12-H34 -178°; C9-C11-C13-O14 -58°; C11-C13-O15-H36 179°, 0.0
2: C1-C2-C3-S4 67°; C2-C3-S4-C5 29°; C9-C11-N12-H34 -30°; C9-C11-C13-O14 -52°; C11-C13-O15-H36 -2°; hydrogen bond O15-H···N12 1.87 Å, 1.2
3: C1-C2-C3-S4 180°; C2-C3-S4-C5 -66°; C9-C11-N12-H34 -173°; C9-C11-C13-O14 130°; C11-C13-O15-H36 -179°, 11.0
4: C1-C2-C3-S4 -180°; C2-C3-S4-C5 -65°; C9-C11-N12-H34 177°; C9-C11-C13-O14 -69°; C11-C13-O15-H36 -3°; hydrogen bond O15-H···N12 2.16 Å, 23.2
5: C1-C2-C3-S4 -180°; C2-C3-S4-C5 -71°; C9-C11-N12-H34 172°; C9-C11-C13-O14 -57°; C11-C13-O15-H36 177°, 26.9